A distorted molecule, computed forces (kcal/mol/Å, ±0.2) and positions (Å). Atoms in the order of the SMILES, hydrogens last

OCCOCOCO

Energy above the relaxed shape: 12.1 kcal/mol

atom,Fx (kcal/mol/Å),Fy (kcal/mol/Å),Fz (kcal/mol/Å),x (Å),y (Å),z (Å)
O1,-0.3,0.7,-0.2,-0.714,-2.019,0.395
C2,-0.3,0.4,0.1,0.123,-1.957,-0.734
C3,-1.2,-2.4,0.1,1.233,-0.936,-0.618
O4,4.8,3.3,7.4,0.744,0.397,-0.813
C5,66.6,-13.7,30.4,0.946,1.268,0.263
O6,7.8,-2.1,-0.6,0.021,1.092,1.300
C7,-0.5,0.8,-2.6,-1.273,1.510,0.959
O8,-0.2,0.1,0.8,-1.938,0.615,0.103
H9,0.5,-0.6,0.1,-1.204,-1.189,0.457
H10,-0.1,-0.2,0.0,-0.446,-1.761,-1.650
H11,0.2,-0.1,-0.1,0.578,-2.942,-0.836
H12,-0.2,0.7,-0.4,1.700,-1.022,0.364
H13,0.5,0.4,-0.6,1.979,-1.123,-1.391
H14,3.8,-0.5,1.6,0.856,2.275,-0.152
H15,-81.3,13.1,-36.2,2.126,1.091,0.797
H16,-0.2,0.1,0.1,-1.224,2.504,0.502
H17,0.1,0.0,0.5,-1.844,1.539,1.879
H18,-0.1,0.1,-0.5,-1.468,0.627,-0.738